Heats of reaction, computed (isolated molecules, 298.15 K, ±3 kJ/mol)

reaction	type	reaction enthalpy (kJ/mol)
CS(=O)C=CC=C=O + water, O → CS(=O)CC(O)C=C=O	addition of water to the C=C bond	-34.3
CS(=O)C=CC=C=O + bromine, BrBr → CS(=O)C(Br)C(Br)C=C=O	addition of bromine to the C=C bond	-94.2
CS(=O)C=CC=C=O + hydrogen bromide, Br → CS(=O)CC(Br)C=C=O	addition of hydrogen bromide to the C=C bond	-50.1
CS(=O)C=CC=C=O + 1,3-butadiene, C=CC=C → CS(=O)C1CC=CCC1C=C=O	Diels-Alder reaction with 1,3-butadiene	-153.2
CS(=O)C=CC=C=O + chlorine, ClCl → O=C=CC=CS(=O)CCl + hydrogen chloride, Cl	chlorination of a saturated carbon	-105.5
CS(=O)C=CC=C=O + ethylene, C=C → CS(=O)C1C=CC(=O)CC1	Diels-Alder reaction with ethylene	-197.9
CS(=O)C=CC=C=O + methane, C → ketene, C=C=O + CC=CS(C)=O	exchange of groups with methane	19.0
CS(=O)C=CC=C=O + water, O → CS(=O)C(O)CC=C=O	addition of water to the C=C bond	-38.5
O=C(O)CCCC1CC1 + methylamine, CN → CNC(=O)CCCC1CC1 + water, O	condensation of the acid with methylamine	-25.3
O=C(O)CCCC1CC1 + hydrogen, [H][H] → CC(C)CCCC(=O)O	opening of the three-membered ring with hydrogen	-155.3
O=C(O)CCCC1CC1 → CCCC1CC1 + carbon dioxide, O=C=O	loss of carbon dioxide	-25.6
O=C(O)CCCC1CC1 + hydrogen, [H][H] → CCCCCCC(=O)O	opening of the three-membered ring with hydrogen	-147.6
O=C(O)CCCC1CC1 + chlorine, ClCl → O=C(O)CCCC1(Cl)CC1 + hydrogen chloride, Cl	chlorination of a saturated carbon	-130.0
O=C(O)CCCC1CC1 + methane, C → acetic acid, CC(=O)O + CCCC1CC1	exchange of groups with methane	12.5
O=C(O)CCCC1CC1 + chlorine, ClCl → O=C(O)CCCC1CC1Cl + hydrogen chloride, Cl	chlorination of a saturated carbon	-119.6
O=C(O)CCCC1CC1 + methane, C → propionic acid, CCC(=O)O + ethylcyclopropane, CCC1CC1	exchange of groups with methane	12.2
CCC(F)C1CO1 + chlorine, ClCl → CC(Cl)C(F)C1CO1 + hydrogen chloride, Cl	chlorination of a saturated carbon	-123.4
CCC(F)C1CO1 + chlorine, ClCl → CCC(F)C1OC1Cl + hydrogen chloride, Cl	chlorination of a saturated carbon	-124.8
CCC(F)C1CO1 + methane, C → propane, CCC + fluoromethyloxirane, FCC1CO1	exchange of groups with methane	34.0
CCC(F)C1CO1 + water, O → CCC(F)C(O)CO	opening of the epoxide with water	-97.5
O=NCCCC(=O)O + methylamine, CN → CNC(=O)CCCN=O + water, O	condensation of the acid with methylamine	-29.2
O=NCCCC(=O)O + chlorine, ClCl → O=NCC(Cl)CC(=O)O + hydrogen chloride, Cl	chlorination of a saturated carbon	-119.1
O=NCCCC(=O)O + chlorine, ClCl → O=NCCC(Cl)C(=O)O + hydrogen chloride, Cl	chlorination of a saturated carbon	-104.2
O=NCCCC(=O)O + methane, C → propionic acid, CCC(=O)O + CCN=O	exchange of groups with methane	7.2
O=NCCCC(=O)O + methanol, CO → COC(=O)CCCN=O + water, O	esterification with methanol	-21.0
O=NCCCC(=O)O + methane, C → CCCC(=O)O + CN=O	exchange of groups with methane	14.7
O=NCCCC(=O)O → CCCN=O + carbon dioxide, O=C=O	loss of carbon dioxide	-28.0
C=CCNC(=O)OCN + water, O → C=CCN + NCOC(=O)O	hydrolysis of the C(=O)-N bond	32.5
C=CCNC(=O)OCN + water, O → C=CCNC(=O)O + NCO	hydrolysis of the C(=O)-O bond	13.4
C=CCNC(=O)OCN + water, O → NCOC(=O)NCCCO	addition of water to the C=C bond	-41.6
C=CCNC(=O)OCN + hydrogen chloride, Cl → CC(Cl)CNC(=O)OCN	addition of hydrogen chloride to the C=C bond	-81.4
C=CCNC(=O)OCN + hydrogen chloride, Cl → NCOC(=O)NCCCCl	addition of hydrogen chloride to the C=C bond	-69.3
C=CCNC(=O)OCN + chlorine, ClCl → C=CCNC(=O)OC(N)Cl + hydrogen chloride, Cl	chlorination of a saturated carbon	-130.3
C=CCNC(=O)OCN + methane, C → propene, C=CC + CNC(=O)OCN	exchange of groups with methane	12.2
C=CCNC(=O)OCN + hydrogen bromide, Br → NCOC(=O)NCCCBr	addition of hydrogen bromide to the C=C bond	-78.7
C=CC(CN)OC=N + hydrogen chloride, Cl → CC(Cl)C(CN)OC=N	addition of hydrogen chloride to the C=C bond	-72.0
C=CC(CN)OC=N + 1,3-butadiene, C=CC=C → N=COC(CN)C1CC=CCC1	Diels-Alder reaction with 1,3-butadiene	-167.6
C=CC(CN)OC=N + chlorine, ClCl → C=CC(Cl)(CN)OC=N + hydrogen chloride, Cl	chlorination of a saturated carbon	-122.7
C=CC(CN)OC=N + hydrogen, [H][H] → C=CC(CN)OCN	hydrogenation of the C=N bond	-66.3
C=CC(CN)OC=N + hydrogen bromide, Br → N=COC(CN)CCBr	addition of hydrogen bromide to the C=C bond	-73.7
C=CC(CN)OC=N + hydrogen bromide, Br → CC(Br)C(CN)OC=N	addition of hydrogen bromide to the C=C bond	-81.9
C=CC(CN)OC=N + bromine, BrBr → N=COC(CN)C(Br)CBr	addition of bromine to the C=C bond	-124.6
C=CC(CN)OC=N + methane, C → ethylene, C=C + CC(CN)OC=N	exchange of groups with methane	12.2